Proton affinities, computed (isolated molecules, 298.15 K, machine-learned potential, ±0.02 eV):

CCCC(F)C1CO1:

ion formed	atom	proton affinity (eV)
CCCC(F)C1C[OH+]1	O	8.324

CN(C)C(F)CC(=O)O:

ion formed	atom	proton affinity (eV)
C[NH+](C)C(F)CC(=O)O	N	9.691

CN(C)C(F)CCC(=O)O:

ion formed	atom	proton affinity (eV)
C[NH+](C)C(F)CCC(=O)O	N	9.892

CN(C)C(F)COC(F)(F)F:

ion formed	atom	proton affinity (eV)
C[NH+](C)C(F)COC(F)(F)F	N	9.318

CN(C)CC(F)C(C)(C)C:

ion formed	atom	proton affinity (eV)
C[NH+](C)CC(F)C(C)(C)C	N	10.031

COC(=O)C(F)C[N+](=O)[O-]:

ion formed	atom	proton affinity (eV)
COC(=[OH+])C(F)C[N+](=O)[O-]	O	8.339
C[OH+]C(=O)C(F)C[N+](=O)[O-]	O	7.614

COC(=O)C(F)Cc1ccc(C(F)(F)F)cc1:

ion formed	atom	proton affinity (eV)
COC(=[OH+])C(F)Cc1ccc(C(F)(F)F)cc1	O	8.519
C[OH+]C(=O)C(F)Cc1ccc(C(F)(F)F)cc1	O	7.801

COC(=O)CC(F)C(F)F:

ion formed	atom	proton affinity (eV)
COC(=[OH+])CC(F)C(F)F	O	8.472
C[OH+]C(=O)CC(F)C(F)F	O	7.741

COC(=O)CC(F)NC(C)=O:

ion formed	atom	proton affinity (eV)
COC(=O)CC(F)NC(C)=[OH+]	O	9.323

COC(=O)CC(F)OC:

ion formed	atom	proton affinity (eV)
COC(=[OH+])CC(F)OC	O	8.954
COC(F)CC(=O)[OH+]C	O	8.243

COC(=O)CC(F)S:

ion formed	atom	proton affinity (eV)
COC(=[OH+])CC(F)S	O	8.659
C[OH+]C(=O)CC(F)S	O	7.817

COC(F)CC(C)=O:

ion formed	atom	proton affinity (eV)
COC(F)CC(C)=[OH+]	O	8.905